Reaction energies (calculated, gas phase, 298.15 K, machine-learned potential, ±0.9 kcal/mol)

| reaction | type | reaction enthalpy (kcal/mol) | Gibbs energy of reaction (kcal/mol) |
| --- | --- | --- | --- |
| O=Cc1ccc(-c2ccc(C(F)(F)F)cc2)[nH]1 + hydrogen ([H][H]) -> OCc1ccc(-c2ccc(C(F)(F)F)cc2)[nH]1 | reverse of the loss of hydrogen from the alcohol | -11.3 | -3.1 |
| OCc1ccc(-c2ccc(C(F)(F)F)cc2Cl)[nH]1 + hydrogen chloride (Cl) -> OCc1ccc(-c2ccc(C(F)(F)F)cc2)[nH]1 + chlorine (ClCl) | reverse of the chlorination of the aromatic ring | 27.5 | 26.6 |